Calculated conformers (gas phase, atoms numbered as in the SMILES, hydrogens last, ±0.1 kcal/mol)

COC(=O)[C@H](NC(=O)c1ccccc1)C(F)(F)F

conformer: shape, energy above the lowest (kcal/mol)
1: C1-O2-C3-O4 3°; O2-C3-C5-N6 -169°; C3-C5-N6-C7 136°; C5-N6-C7-O8 7°; N6-C7-C9-C10 163°, 0.00
2: C1-O2-C3-O4 0°; O2-C3-C5-N6 23°; C3-C5-N6-C7 124°; C5-N6-C7-O8 5°; N6-C7-C9-C10 158°, 1.98
3: C1-O2-C3-O4 -1°; O2-C3-C5-N6 27°; C3-C5-N6-C7 127°; C5-N6-C7-O8 3°; N6-C7-C9-C10 -22°, 1.99
4: C1-O2-C3-O4 1°; O2-C3-C5-N6 24°; C3-C5-N6-C7 73°; C5-N6-C7-O8 8°; N6-C7-C9-C10 -18°, 2.08
5: C1-O2-C3-O4 3°; O2-C3-C5-N6 -150°; C3-C5-N6-C7 160°; C5-N6-C7-O8 152°; N6-C7-C9-C10 -45°, 5.75

COC(=O)[C@H](O)NC(=O)c1ccccc1

1: C1-O2-C3-O4 -4°; O2-C3-C5-O6 -7°; C3-C5-O6-H20 -53°; C3-C5-N7-C8 63°; C5-N7-C8-O9 -2°, 0.00
2: C1-O2-C3-O4 -4°; O2-C3-C5-O6 -10°; C3-C5-O6-H20 -54°; C3-C5-N7-C8 58°; C5-N7-C8-O9 6°; hydrogen bond O6-H···O9 2.27 Å, 0.07
3: C1-O2-C3-O4 2°; O2-C3-C5-O6 86°; C3-C5-O6-H20 171°; C3-C5-N7-C8 -178°; C5-N7-C8-O9 5°; hydrogen bond O6-H···O9 2.24 Å, 0.11
4: C1-O2-C3-O4 1°; O2-C3-C5-O6 -172°; C3-C5-O6-H20 -7°; C3-C5-N7-C8 -116°; C5-N7-C8-O9 9°; hydrogen bond O6-H···O4 2.03 Å, 0.13

COC(=O)CNC(=O)c1ccccc1

1: C1-O2-C3-O4 0°; O2-C3-C5-N6 177°; C3-C5-N6-C7 175°; C5-N6-C7-O8 2°; N6-C7-C9-C10 163°, 0.00
2: C1-O2-C3-O4 0°; O2-C3-C5-N6 179°; C3-C5-N6-C7 -179°; C5-N6-C7-O8 0°; N6-C7-C9-C10 -178°, 0.14
3: C1-O2-C3-O4 0°; O2-C3-C5-N6 170°; C3-C5-N6-C7 -82°; C5-N6-C7-O8 -10°; N6-C7-C9-C10 18°, 1.14
4: C1-O2-C3-O4 -3°; O2-C3-C5-N6 -18°; C3-C5-N6-C7 -67°; C5-N6-C7-O8 -8°; N6-C7-C9-C10 21°, 2.13

CO[C@H](C#N)NC(=O)c1ccccc1

1: C1-O2-C3-C4 -168°; O2-C3-N6-C7 -106°; C3-N6-C7-O8 -2°; N6-C7-C9-C10 159°, 0.00
2: C1-O2-C3-C4 -71°; O2-C3-N6-C7 -96°; C3-N6-C7-O8 -8°; N6-C7-C9-C10 156°, 0.53
3: C1-O2-C3-C4 62°; O2-C3-N6-C7 -87°; C3-N6-C7-O8 -3°; N6-C7-C9-C10 -159°, 1.02

CO[C@H](CO)NC(=O)c1ccccc1

1: C1-O2-C3-C4 -176°; O2-C3-C4-O5 -65°; C3-C4-O5-H21 60°; O2-C3-N6-C7 -100°; C3-N6-C7-O8 2°, 0.00
2: C1-O2-C3-C4 -174°; O2-C3-C4-O5 -64°; C3-C4-O5-H21 59°; O2-C3-N6-C7 -103°; C3-N6-C7-O8 2°, 0.12
3: C1-O2-C3-C4 -169°; O2-C3-C4-O5 56°; C3-C4-O5-H21 -48°; O2-C3-N6-C7 -103°; C3-N6-C7-O8 -4°; hydrogen bond O5-H···O2 2.23 Å, 1.57
4: C1-O2-C3-C4 -162°; O2-C3-C4-O5 -171°; C3-C4-O5-H21 -31°; O2-C3-N6-C7 -154°; C3-N6-C7-O8 1°; hydrogen bond O5-H···O8 2.12 Å, 2.98
5: C1-O2-C3-C4 -84°; O2-C3-C4-O5 153°; C3-C4-O5-H21 54°; O2-C3-N6-C7 -179°; C3-N6-C7-O8 -5°; hydrogen bond O5-H···O8 1.86 Å, 4.06

CO[C@H](F)NC(=O)c1ccccc1

1: C1-O2-C3-F4 -64°; O2-C3-N5-C6 -156°; C3-N5-C6-O7 4°; N5-C6-C8-C9 -24°, 0.00
2: C1-O2-C3-F4 -64°; O2-C3-N5-C6 -140°; C3-N5-C6-O7 0°; N5-C6-C8-C9 -156°, 0.07
3: C1-O2-C3-F4 -168°; O2-C3-N5-C6 -123°; C3-N5-C6-O7 3°; N5-C6-C8-C9 -16°, 2.23